**Computed conformers of CN(C)CN(C)C(=O)CC(F)F (gas phase, atoms numbered as in the SMILES, hydrogens last, ±0.1 kcal/mol)**

conformer,shape,ΔE (kcal/mol)
1,C1-N2-C4-N5 -72°; N2-C4-N5-C6 -70°; C4-N5-C7-O8 -5°; N5-C7-C9-C10 -162°; C7-C9-C10-F11 75°,0.00
2,C1-N2-C4-N5 168°; N2-C4-N5-C6 -62°; C4-N5-C7-O8 6°; N5-C7-C9-C10 164°; C7-C9-C10-F11 169°,0.06
3,C1-N2-C4-N5 -166°; N2-C4-N5-C6 72°; C4-N5-C7-O8 -173°; N5-C7-C9-C10 141°; C7-C9-C10-F11 173°,0.13
4,C1-N2-C4-N5 166°; N2-C4-N5-C6 -72°; C4-N5-C7-O8 168°; N5-C7-C9-C10 106°; C7-C9-C10-F11 174°,0.25
5,C1-N2-C4-N5 64°; N2-C4-N5-C6 -88°; C4-N5-C7-O8 0°; N5-C7-C9-C10 -108°; C7-C9-C10-F11 68°,0.73